Computed geometry of C=C(C)CNC(=O)[C@H](N)SC, C7H14N2OS (isolated molecules, Å, at the energy minimum)

25
C=C(C)CNC(=O)[C@H](N)SC
H 3.792 -2.052 -0.992
C -2.517 -0.835 2.601
N -0.021 -0.421 0.215
H -1.464 1.766 1.051
H 1.612 1.850 -0.178
H -3.085 -0.306 3.354
H -1.241 -2.028 0.718
C -2.394 1.214 1.189
N 2.004 1.324 -2.213
C 0.267 0.362 -0.842
H 3.022 -1.041 -2.239
S 2.951 -0.045 -0.076
H -1.859 -0.927 -0.524
H 1.147 1.538 -2.710
H -2.955 1.313 0.259
H -2.956 1.678 1.996
C 1.671 0.986 -0.852
O -0.529 0.629 -1.730
C -1.342 -0.981 0.434
C -2.114 -0.228 1.484
H -2.295 -1.878 2.784
H 0.719 -0.592 0.876
H 2.631 2.113 -2.251
C 2.934 -1.428 -1.228
H 2.021 -2.011 -1.126

Rotational constants (GHz): 1.681, 0.506, 0.447